Relaxed molecules: calculated positions (Å); atoms in no particular order

20
C8H11B
C -0.746 -1.973 -1.640
H 0.556 2.841 2.204
C 0.549 -0.145 1.450
C 1.370 2.204 1.856
H 1.859 1.782 2.732
H -0.477 -2.961 -1.280
C 0.127 0.376 -1.235
C 0.044 -1.138 0.621
H 0.859 2.341 -0.812
C 0.633 1.365 -0.403
C -0.153 -0.902 -0.742
H -0.417 -1.832 -2.665
H 0.711 -0.357 2.499
H -0.038 0.585 -2.284
C 0.851 1.121 0.953
H -2.753 -1.920 -0.354
B -2.190 -1.492 -1.312
H -0.187 -2.115 1.027
H -2.682 -0.615 -1.949
H 2.086 2.839 1.337

Bonds of each atom but hydrogen, with their lengths:
C1: H6 1.085, C11 1.518, H12 1.086, B17 1.557
C3: C8 1.389, H13 1.082, C15 1.393
C4: H2 1.091, H5 1.088, C15 1.503, H20 1.089
C7: C10 1.388, C11 1.398, H14 1.082
C8: C3 1.389, C11 1.397, H18 1.083
C10: C7 1.388, H9 1.082, C15 1.395
C11: C1 1.518, C7 1.398, C8 1.397
C15: C3 1.393, C4 1.503, C10 1.395
B17: C1 1.557, H16 1.191, H19 1.190

Aromatic bonds: C3:C8, C3:C15, C7:C10, C7:C11, C8:C11, C10:C15

SMILES: BCc1ccc(C)cc1

Atoms in the order of the SMILES: B17, C1, C11, C7, C10, C15, C4, C3, C8

---

19
C5H9N2O2P
C 0.539 2.401 0.535
N 1.033 -1.716 0.265
H -1.238 0.917 -1.182
C -0.256 0.788 -1.637
N -1.165 -1.796 0.423
H -2.095 -2.173 0.374
O -0.071 -3.534 -0.661
C 0.646 -0.413 0.776
H -0.117 1.551 -2.402
H 1.895 -1.862 -0.233
H -0.488 2.287 0.878
H 1.193 2.553 1.392
H 1.115 -0.187 1.735
C -0.050 -2.483 -0.071
H -0.202 -0.184 -2.129
C -0.849 -0.580 0.976
O -1.615 0.200 1.488
P 1.110 0.948 -0.422
H 0.618 3.280 -0.105

Bonds of each atom but hydrogen, with their lengths:
C1: H11 1.089, H12 1.089, P18 1.831, H19 1.090
N2: C8 1.452, H10 1.006, C14 1.369
C4: H3 1.090, H9 1.089, H15 1.091, P18 1.835
N5: H6 1.005, C14 1.400, C16 1.373
O7: C14 1.205
C8: N2 1.452, H13 1.091, C16 1.518, P18 1.872
C14: N2 1.369, N5 1.400, O7 1.205
C16: N5 1.373, C8 1.518, O17 1.207
O17: C16 1.207
P18: C1 1.831, C4 1.835, C8 1.872

Double bonds: O7=C14, C16=O17

SMILES: CP(C)[C@@H]1NC(=O)NC1=O

Atoms in the order of the SMILES: C4, P18, C1, C8, N2, C14, O7, N5, C16, O17

---

30
C9H18NOP
H -1.297 -3.692 -1.694
H 1.144 -1.541 -0.836
C -0.438 -4.101 -1.164
C -1.873 2.026 -0.444
H 1.716 -3.490 1.860
C 0.664 3.492 -0.599
H 0.620 2.481 2.587
C -0.263 -0.522 0.335
N 0.078 2.983 0.633
C -2.141 1.308 -1.531
H 1.445 2.833 -0.994
C 0.325 -1.630 -0.126
H -3.017 1.518 -2.128
O 0.129 0.720 -0.027
C 1.358 -3.982 0.957
P -0.246 -3.239 0.450
H -1.090 -0.571 1.037
H -2.526 2.833 -0.135
H 1.878 2.130 1.386
C 1.088 2.834 1.669
H -0.107 3.610 -1.356
H -1.494 0.503 -1.847
H 1.540 3.804 1.865
H -1.060 1.506 1.453
H 0.450 -3.991 -1.790
H 1.212 -5.039 1.181
H 2.115 -3.889 0.176
H 1.102 4.468 -0.396
H -0.617 -5.161 -0.989
C -0.697 1.799 0.462

Bonds of each atom but hydrogen, with their lengths:
C3: H1 1.089, P16 1.840, H25 1.092, H29 1.089
C4: C10 1.330, H18 1.083, C30 1.502
C6: N9 1.456, H11 1.096, H21 1.087, H28 1.089
C8: C12 1.336, O14 1.352, H17 1.086
N9: C6 1.456, C20 1.455, C30 1.425
C10: C4 1.330, H13 1.081, H22 1.080
C12: H2 1.088, C8 1.336, P16 1.802
O14: C8 1.352, C30 1.444
C15: H5 1.089, P16 1.839, H26 1.090, H27 1.092
P16: C3 1.840, C12 1.802, C15 1.839
C20: H7 1.089, N9 1.455, H19 1.095, H23 1.088
C30: C4 1.502, N9 1.425, O14 1.444, H24 1.095

Double bonds: C4=C10, C8=C12

SMILES: C=C[C@@H](O/C=C/P(C)C)N(C)C

Atoms in the order of the SMILES: C10, C4, C30, O14, C8, C12, P16, C15, C3, N9, C6, C20

---

31
C12H13NO5
C 2.904 2.821 -0.764
H -2.442 -2.116 -2.138
C 3.325 2.231 0.430
H -5.673 -3.249 1.864
O 4.438 2.760 0.987
O -4.736 -1.424 0.897
H 5.797 2.720 2.463
C -4.615 -2.552 0.499
H 4.160 2.265 2.985
N -1.022 -0.043 -1.532
H -3.352 -3.908 -0.527
C 1.781 2.341 -1.403
C 1.038 1.266 -0.883
O -5.196 -3.604 1.103
H -3.368 -0.925 -1.264
C -1.762 -1.767 -0.160
H 1.463 2.802 -2.329
H 3.472 3.647 -1.167
C 4.902 2.172 2.190
C -0.124 0.862 -1.669
O -0.817 -0.801 -0.358
C 2.605 1.165 0.965
C 1.471 0.689 0.315
O -1.633 -2.465 0.805
H 5.149 1.120 2.042
H -4.586 -3.146 -1.517
H -0.294 1.434 -2.575
C -2.875 -1.891 -1.164
H 0.931 -0.133 0.748
H 2.910 0.695 1.887
C -3.851 -2.965 -0.730

Bonds of each atom but hydrogen, with their lengths:
C1: C3 1.397, C12 1.378, H18 1.080
C3: C1 1.397, O5 1.352, C22 1.393
O5: C3 1.352, C19 1.417
O6: C8 1.202
C8: O6 1.202, O14 1.345, C31 1.505
N10: C20 1.282, O21 1.412
C12: C1 1.378, C13 1.406, H17 1.082
C13: C12 1.406, C20 1.460, C23 1.398
O14: H4 0.966, C8 1.345
C16: O21 1.366, O24 1.198, C28 1.504
C19: O5 1.417, H7 1.084, H9 1.091, H25 1.091
C20: N10 1.282, C13 1.460, H27 1.085
O21: N10 1.412, C16 1.366
C22: C3 1.393, C23 1.391, H30 1.079
C23: C13 1.398, C22 1.391, H29 1.075
O24: C16 1.198
C28: H2 1.089, H15 1.089, C16 1.504, C31 1.515
C31: C8 1.505, H11 1.086, H26 1.092, C28 1.515

Double bonds: O6=C8, N10=C20, C16=O24
Aromatic bonds: C1:C3, C1:C12, C3:C22, C12:C13, C13:C23, C22:C23

SMILES: COc1ccc(/C=N\OC(=O)CCC(=O)O)cc1

Atoms in the order of the SMILES: C19, O5, C3, C1, C12, C13, C20, N10, O21, C16, O24, C28, C31, C8, O6, O14, C23, C22

---

22
C8H10O3S
O 0.924 2.105 -3.617
C -0.277 -1.512 1.207
O -0.551 -0.592 2.176
C -0.705 -2.744 1.601
H 1.772 -0.220 -2.066
C -1.156 -1.261 3.193
H -1.718 -3.333 3.525
H 0.060 3.051 -1.104
H -1.434 -0.666 4.043
C 1.355 0.630 -1.513
H -1.336 3.083 -2.218
C 0.372 -1.061 0.002
H -1.321 1.918 -0.867
H 0.546 -1.826 -0.745
O 2.283 1.652 -1.340
H 0.610 0.971 0.518
S 0.075 1.285 -2.699
C -1.279 -2.578 2.899
H -0.617 -3.653 1.033
C 0.759 0.202 -0.229
H 2.348 2.093 -2.208
C -0.711 2.456 -1.590

Bonds of each atom but hydrogen, with their lengths:
O1: S17 1.495
C2: O3 1.364, C4 1.362, C12 1.441
O3: C2 1.364, C6 1.359
C4: C2 1.362, C18 1.429, H19 1.075
C6: O3 1.359, H9 1.074, C18 1.355
C10: H5 1.096, O15 1.391, S17 1.864, C20 1.479
C12: C2 1.441, H14 1.083, C20 1.341
O15: C10 1.391, H21 0.976
S17: O1 1.495, C10 1.864, C22 1.794
C18: C4 1.429, C6 1.355, H7 1.075
C20: C10 1.479, C12 1.341, H16 1.082
C22: H8 1.088, H11 1.085, H13 1.088, S17 1.794

Double bonds: O1=S17, C12=C20
Aromatic bonds: C2:O3, C2:C4, O3:C6, C4:C18, C6:C18

SMILES: C[S@@](=O)[C@@H](O)/C=C/c1ccco1

Atoms in the order of the SMILES: C22, S17, O1, C10, O15, C20, C12, C2, C4, C18, C6, O3

---

28
C13H14O
C -1.121 0.793 0.447
C 0.982 -1.510 -0.745
H 1.535 -4.529 0.695
H 1.961 1.265 0.928
C 1.420 -0.675 0.284
H -0.040 2.474 -0.177
H 0.601 -1.074 -1.660
C -3.312 1.272 -0.825
C 1.375 0.824 0.110
C 2.145 1.194 -1.147
H -2.842 0.815 -1.682
C 1.024 -2.891 -0.599
H 2.315 -3.060 2.528
H 0.683 -3.528 -1.402
H -3.027 1.289 1.350
C 1.900 -1.247 1.460
C -2.474 1.392 0.425
C 0.001 1.432 0.116
H -1.989 3.041 -0.980
H -4.367 1.075 -0.714
C -2.784 2.612 -0.390
C 1.941 -2.630 1.610
O 1.716 1.879 -2.042
H -3.484 3.323 0.019
H -1.071 -0.251 0.740
C 1.503 -3.455 0.581
H 3.167 0.776 -1.192
H 2.240 -0.605 2.262

Bonds of each atom but hydrogen, with their lengths:
C1: C17 1.480, C18 1.333, H25 1.085
C2: C5 1.396, H7 1.083, C12 1.389
C5: C2 1.396, C9 1.510, C16 1.393
C8: H11 1.079, C17 1.510, H20 1.079, C21 1.505
C9: H4 1.099, C5 1.510, C10 1.520, C18 1.503
C10: C9 1.520, O23 1.206, H27 1.105
C12: C2 1.389, H14 1.080, C26 1.393
C16: C5 1.393, C22 1.392, H28 1.082
C17: C1 1.480, C8 1.510, H15 1.083, C21 1.500
C18: C1 1.333, H6 1.083, C9 1.503
C21: C8 1.505, C17 1.500, H19 1.079, H24 1.078
C22: H13 1.081, C16 1.392, C26 1.390
O23: C10 1.206
C26: H3 1.081, C12 1.393, C22 1.390

Double bonds: C1=C18, C10=O23
Aromatic bonds: C2:C5, C2:C12, C5:C16, C12:C26, C16:C22, C22:C26

SMILES: O=C[C@@H](/C=C/C1CC1)c1ccccc1

Atoms in the order of the SMILES: O23, C10, C9, C18, C1, C17, C8, C21, C5, C16, C22, C26, C12, C2